Calculated reaction enthalpies from bond strengths (gas phase, 298.15 K, bond dissociation enthalpies in kJ/mol, ±2 kJ/mol):

O=C1CCC(F)N1 + ClCl → O=C1CC(Cl)C(F)N1 + Cl
Broken: C-H in O=C1CCC(F)N1 418, Cl-Cl in ClCl 242
Formed: C-Cl in O=C1CC(Cl)C(F)N1 345, H-Cl in Cl 431
ΔH = 660 - 776 = -116 kJ/mol